# Conformers of CC(C)(C)[C@]1(CCO)CC[C@@H]2CCC[C@]2([N+](=O)[O-])S1, computed (gas phase, atoms numbered as in the SMILES, hydrogens last, from a machine-learned potential, ±0.4 kJ/mol)

| conformer | shape | energy above the lowest (kJ/mol) |
| --- | --- | --- |
| 1 | C1-C2-C5-C6 169°; C2-C5-C6-C7 157°; C5-C6-C7-O8 58°; C6-C7-O8-H33 -175°; C14-C15-N16-O17 -84° | 0.0 |
| 2 | C1-C2-C5-C6 164°; C2-C5-C6-C7 54°; C5-C6-C7-O8 54°; C6-C7-O8-H33 35°; C14-C15-N16-O17 77°; hydrogen bond O8-H···O18 2.13 Å | 4.2 |
| 3 | C1-C2-C5-C6 -77°; C2-C5-C6-C7 55°; C5-C6-C7-O8 54°; C6-C7-O8-H33 36°; C14-C15-N16-O17 -70°; hydrogen bond O8-H···O17 2.25 Å | 4.6 |
| 4 | C1-C2-C5-C6 -73°; C2-C5-C6-C7 64°; C5-C6-C7-O8 -93°; C6-C7-O8-H33 -174°; C14-C15-N16-O17 -58° | 5.3 |
| 5 | C1-C2-C5-C6 -77°; C2-C5-C6-C7 60°; C5-C6-C7-O8 168°; C6-C7-O8-H33 -171°; C14-C15-N16-O17 126° | 8.0 |